## Geometry, calculated (isolated molecules, Å, at the energy minimum)

26
C12H14
C -1.9754 1.8075 0.0979
H 3.4829 -2.1095 -0.8441
C 1.4061 0.2679 -1.4443
C -1.0105 0.6508 -1.9165
H 3.8753 -0.8251 0.2777
H 0.5279 2.1516 -1.7016
H -2.7507 2.7371 1.8673
C 0.4360 1.1406 -2.1027
H -2.4366 0.7234 3.2755
H -1.0945 -0.3558 -2.3263
C -1.6264 -0.4505 1.6694
C -1.4397 0.6550 -0.4764
H 0.6616 1.1970 -3.1688
H -1.6688 1.2993 -2.4962
H -0.8530 -1.3714 -0.1095
C 2.1697 -0.4790 -0.8821
C 3.0466 -1.3916 -0.1487
C 2.2974 -2.1294 0.9604
H 2.9698 -2.7939 1.5007
C -1.2718 -0.4736 0.3252
H 1.8650 -1.4213 1.6648
H -1.4892 -1.3343 2.2769
H 1.4871 -2.7250 0.5430
H -2.1176 2.6895 -0.5143
C -2.1581 0.7050 2.2315
C -2.3330 1.8357 1.4411

Structure: CCC#CCCc1ccccc1

23
C9H11NO2
N 2.2387 1.4703 1.8475
C 2.2821 -0.1953 -1.1063
C 0.1035 0.4972 -1.6740
H -0.7029 -1.8607 -0.8529
H -1.9287 -0.9039 1.8334
H -2.3966 -3.2944 2.0949
C -0.6293 0.1667 -0.3970
H 3.2805 0.2093 -0.9776
C -1.9074 -2.9140 1.2111
C -0.9765 -1.1066 -0.1197
C -0.9379 1.2820 0.5391
H -1.6412 -3.6267 0.4414
H -0.3726 1.3380 -2.1802
O -1.9555 1.3382 1.1938
C 1.3057 1.9021 1.3189
H 1.9629 -0.6502 -0.1671
O 1.4466 0.8883 -1.4737
H -0.3448 3.1936 1.2746
C -1.6436 -1.6087 1.0669
H 0.3777 2.7928 -0.3082
H 0.0524 -0.3696 -2.3415
H 2.2893 -0.9541 -1.8940
C 0.0977 2.4055 0.6706

Structure: C=C/C=C(/COC)C(=O)CC#N

23
C9H11NO2
C -2.0659 0.8333 1.6638
H -0.7525 -2.0331 -0.8420
H 2.5573 -3.0974 -2.1520
C -0.2635 -0.2967 0.1827
H 1.7061 2.0021 -1.4271
H -1.6623 1.8214 1.4395
H -3.1497 0.8828 1.7245
H 0.3606 3.1588 -1.5330
C 0.6996 0.7561 0.6553
O -2.5910 -0.7186 -0.0507
C 1.3770 -1.7335 -1.0490
C 0.0605 -1.3694 -0.5672
H 1.7231 0.5021 0.3727
N -1.0657 -0.0026 3.9323
O 0.3581 2.0362 0.1452
H 0.7534 -3.4890 -2.0426
H 0.0705 1.4299 -1.8262
C 0.6395 2.1526 -1.2364
C -1.5199 0.3793 2.9399
H 2.2200 -1.1000 -0.8095
C 1.5754 -2.8334 -1.7890
C -1.7054 -0.1305 0.5290
H 0.6745 0.8496 1.7400

Structure: C=C/C=C(\COC)C(=O)CC#N